Computed conformers (gas phase, atoms numbered as in the SMILES, hydrogens last, ±0.1 kcal/mol)

**C/C=C/P(C)C**

conformer,shape,relative energy (kcal/mol)
1,C2-C3-P4-C5 -130°,0.00
2,C2-C3-P4-C5 52°,3.07

**C/C=C\[S@@](C)=O**

conformer,shape,relative energy (kcal/mol)
1,C2-C3-S4-C5 118°,0.00
2,C2-C3-S4-C5 -124°,0.69
3,C2-C3-S4-C5 -172°,1.39

**C/C=C/c1ccc(OC)cc1**

conformer,shape,relative energy (kcal/mol)
1,C2-C3-C4-C5 4°; C6-C7-O8-C9 -180°,0.00
2,C2-C3-C4-C5 168°; C6-C7-O8-C9 -179°,0.21